Electron affinities of radicals, computed (gas phase, 298.15 K, ±0.02 eV)

| radical | anion | electron affinity (eV) |
| --- | --- | --- |
| C#CC1CCCCC1[S] | C#CC1CCCCC1[S-] | 2.318 |
| [C]#CC1CCCCC1S | [C-]#CC1CCCCC1S | 3.270 |